## Geometry, calculated (isolated molecules, Å, at the energy minimum)

21
C7H10N2O2
H -2.09 -0.35 0.02
C -0.43 -3.08 -0.05
H -0.87 1.17 1.47
H 1.40 0.66 2.32
C -0.70 -1.90 0.01
C -0.37 0.24 -1.12
H 1.51 -0.71 -1.10
O -2.20 1.66 -1.28
N -0.99 1.62 -1.22
C -1.00 -0.47 0.09
H 1.56 0.90 -1.81
C 1.15 0.31 -0.99
C 1.04 0.17 1.42
N 1.63 0.85 0.27
H -0.88 -0.41 2.24
H 1.41 -0.86 1.43
H -0.67 -0.26 -2.04
C -0.49 0.15 1.39
O -0.25 2.59 -1.25
H -0.20 -4.11 -0.10
H 1.43 1.84 0.30

Structure: C#C[C@H]1CCNC[C@@H]1[N+](=O)[O-]